**Computed conformers (isolated molecules, atoms numbered as in the SMILES, hydrogens last, from a machine-learned potential, ±0.004 eV)**

**CC(C)c1nncnc1Cl**

conformer: shape, ΔE (eV)
- 1: C1-C2-C4-N5 96°, 0.000
- 2: C1-C2-C4-N5 -116°, 0.074

**CC(C)c1nnn(C(=O)[C@@H]2Cc3ccccc3S2)n1**

- 1: C1-C2-C4-N5 65°; N6-N7-C8-O9 -174°; N7-C8-C10-C11 -171°, 0.000
- 2: C1-C2-C4-N5 -160°; N6-N7-C8-O9 -173°; N7-C8-C10-C11 -171°, 0.002
- 3: C1-C2-C4-N5 55°; N6-N7-C8-O9 7°; N7-C8-C10-C11 -172°, 0.014
- 4: C1-C2-C4-N5 -43°; N6-N7-C8-O9 10°; N7-C8-C10-C11 -174°, 0.020
- 5: C1-C2-C4-N5 -58°; N6-N7-C8-O9 -175°; N7-C8-C10-C11 -170°, 0.081

**CC(C)c1nnn(P(C)C)n1**

- 1: C1-C2-C4-N5 -62°; N6-N7-P8-C9 -129°, 0.000
- 2: C1-C2-C4-N5 118°; N6-N7-P8-C9 129°, 0.012
- 3: C1-C2-C4-N5 61°; N6-N7-P8-C9 50°, 0.022
- 4: C1-C2-C4-N5 57°; N6-N7-P8-C9 53°, 0.023
- 5: C1-C2-C4-N5 -176°; N6-N7-P8-C9 47°, 0.027